**Interaction energies (computed, gas phase, molecules kept rigid in the shapes that they have in contact, zero with the same shapes far apart, from a machine-learned potential, ±0.004 eV)**

**OCC[C@@H]1CN1 and ethane (CC), C···C**

| distance (Å) | energy (eV) |
| --- | --- |
| 3.18 | -0.035 |
| 3.38 | -0.085 |
| 3.58 | -0.096 |
| 3.78 | -0.090 |
| 3.98 | -0.078 |
| 4.28 | -0.058 |
| 4.58 | -0.041 |
| 5.08 | -0.023 |
| 5.58 | -0.013 |
| 6.58 | -0.005 |
| 7.58 | -0.003 |
| 9.58 | -0.001 |

**Nc1ccon1 and formaldehyde (C=O), H···O**

| distance (Å) | energy (eV) |
| --- | --- |
| 1.62 | -0.116 |
| 1.82 | -0.282 |
| 2.02 | -0.318 |
| 2.22 | -0.298 |
| 2.42 | -0.260 |
| 2.72 | -0.198 |
| 3.02 | -0.147 |
| 3.52 | -0.091 |
| 4.02 | -0.057 |
| 5.02 | -0.027 |
| 6.02 | -0.014 |
| 8.02 | -0.005 |

**C=CC[SiH2]CC and c1cnc[nH]1, C···C**

| distance (Å) | energy (eV) |
| --- | --- |
| 3.13 | -0.127 |
| 3.33 | -0.192 |
| 3.53 | -0.208 |
| 3.73 | -0.199 |
| 3.93 | -0.178 |
| 4.23 | -0.142 |
| 4.53 | -0.109 |
| 5.03 | -0.068 |
| 5.53 | -0.043 |
| 6.53 | -0.018 |
| 7.53 | -0.009 |
| 9.53 | -0.003 |

**N/N=C/C1CC1 and 2-pyridone (O=c1cccc[nH]1), N···H**

| distance (Å) | energy (eV) |
| --- | --- |
| 1.53 | -0.281 |
| 1.73 | -0.502 |
| 1.93 | -0.551 |
| 2.13 | -0.523 |
| 2.33 | -0.465 |
| 2.63 | -0.367 |
| 2.93 | -0.282 |
| 3.43 | -0.180 |
| 3.93 | -0.117 |
| 4.93 | -0.055 |
| 5.93 | -0.029 |
| 7.93 | -0.011 |